# Computed conformers (gas phase, atoms numbered as in the SMILES, hydrogens last, machine-learned potential, ±0.4 kJ/mol)

## O=S(=O)(C/C=N\[C@H]1CS[C@H]2NCO[C@@H]12)c1nnco1

conformer,shape,energy above the lowest (kJ/mol)
1,O1-S2-C4-C5 -178°; S2-C4-C5-N6 -128°; C5-N6-C7-C8 160°; O1-S2-C15-N16 -94°,0.0
2,O1-S2-C4-C5 49°; S2-C4-C5-N6 -89°; C5-N6-C7-C8 155°; O1-S2-C15-N16 -127°,2.2
3,O1-S2-C4-C5 -62°; S2-C4-C5-N6 -96°; C5-N6-C7-C8 155°; O1-S2-C15-N16 -112°,5.7
4,O1-S2-C4-C5 -43°; S2-C4-C5-N6 -128°; C5-N6-C7-C8 154°; O1-S2-C15-N16 134°,11.6
5,O1-S2-C4-C5 -65°; S2-C4-C5-N6 -99°; C5-N6-C7-C8 161°; O1-S2-C15-N16 -120°,12.3

## O=S(=O)(C/C=N/O)c1cccc(/C=N/O)c1

conformer,shape,energy above the lowest (kJ/mol)
1,O1-S2-C4-C5 49°; S2-C4-C5-N6 111°; C5-N6-O7-H20 -179°; O1-S2-C8-C9 158°; C11-C12-C13-N14 -1°,0.0
2,O1-S2-C4-C5 49°; S2-C4-C5-N6 113°; C5-N6-O7-H20 -180°; O1-S2-C8-C9 -25°; C11-C12-C13-N14 -3°,0.6
3,O1-S2-C4-C5 179°; S2-C4-C5-N6 -114°; C5-N6-O7-H20 179°; O1-S2-C8-C9 153°; C11-C12-C13-N14 0°,0.6
4,O1-S2-C4-C5 50°; S2-C4-C5-N6 112°; C5-N6-O7-H20 -179°; O1-S2-C8-C9 -20°; C11-C12-C13-N14 -178°,1.7
5,O1-S2-C4-C5 -180°; S2-C4-C5-N6 113°; C5-N6-O7-H20 180°; O1-S2-C8-C9 26°; C11-C12-C13-N14 179°,1.7

## O=S(=O)(C/C=N\O)c1cccc(/C=N/O)c1

conformer,shape,energy above the lowest (kJ/mol)
1,O1-S2-C4-C5 -49°; S2-C4-C5-N6 -102°; C5-N6-O7-H20 -180°; O1-S2-C8-C9 -159°; C11-C12-C13-N14 -2°,0.0
2,O1-S2-C4-C5 178°; S2-C4-C5-N6 -103°; C5-N6-O7-H20 -180°; O1-S2-C8-C9 154°; C11-C12-C13-N14 0°,0.2
3,O1-S2-C4-C5 -50°; S2-C4-C5-N6 -103°; C5-N6-O7-H20 -180°; O1-S2-C8-C9 21°; C11-C12-C13-N14 178°,1.7
4,O1-S2-C4-C5 -51°; S2-C4-C5-N6 -103°; C5-N6-O7-H20 -180°; O1-S2-C8-C9 -160°; C11-C12-C13-N14 -179°,1.9

## O=S(=O)(C/C=N\O)c1cccc(/C=N\O)c1

conformer,shape,energy above the lowest (kJ/mol)
1,O1-S2-C4-C5 179°; S2-C4-C5-N6 -102°; C5-N6-O7-H20 180°; O1-S2-C8-C9 -25°; C11-C12-C13-N14 -6°,0.0
2,O1-S2-C4-C5 179°; S2-C4-C5-N6 -102°; C5-N6-O7-H20 -180°; O1-S2-C8-C9 156°; C11-C12-C13-N14 4°,0.3
3,O1-S2-C4-C5 -170°; S2-C4-C5-N6 -100°; C5-N6-O7-H20 165°; O1-S2-C8-C9 -12°; C11-C12-C13-N14 -142°,3.1

## O=S(=O)(C/C=N/c1ccccc1)[C@H]1CS1

conformer,shape,energy above the lowest (kJ/mol)
1,O1-S2-C4-C5 48°; S2-C4-C5-N6 100°; C5-N6-C7-C8 -141°; O1-S2-C13-C14 109°,0.0
2,O1-S2-C4-C5 -178°; S2-C4-C5-N6 102°; C5-N6-C7-C8 -141°; O1-S2-C13-C14 -21°,0.0
3,O1-S2-C4-C5 179°; S2-C4-C5-N6 97°; C5-N6-C7-C8 -142°; O1-S2-C13-C14 -154°,2.8
4,O1-S2-C4-C5 -176°; S2-C4-C5-N6 -99°; C5-N6-C7-C8 -42°; O1-S2-C13-C14 -20°,4.2
5,O1-S2-C4-C5 50°; S2-C4-C5-N6 107°; C5-N6-C7-C8 -41°; O1-S2-C13-C14 -22°,4.7

## O=S(=O)(CCC(F)(F)F)[C@H]1SC[C@H](C(F)F)[C@@H](S(=O)(=O)CCl)S1

conformer,shape,energy above the lowest (kJ/mol)
1,O1-S2-C4-C5 63°; S2-C4-C5-C6 179°; C4-C5-C6-F7 -60°; O1-S2-C10-S11 169°; C12-C13-C14-F15 172°; S2 on C10 axial; C14 on C13 axial; S18 on C17 axial,0.0
2,O1-S2-C4-C5 152°; S2-C4-C5-C6 -164°; C4-C5-C6-F7 -57°; O1-S2-C10-S11 50°; C12-C13-C14-F15 54°,7.3
3,O1-S2-C4-C5 67°; S2-C4-C5-C6 -178°; C4-C5-C6-F7 61°; O1-S2-C10-S11 179°; C12-C13-C14-F15 -62°,9.7
4,O1-S2-C4-C5 42°; S2-C4-C5-C6 79°; C4-C5-C6-F7 173°; O1-S2-C10-S11 45°; C12-C13-C14-F15 173°,16.5
5,O1-S2-C4-C5 67°; S2-C4-C5-C6 179°; C4-C5-C6-F7 60°; O1-S2-C10-S11 56°; C12-C13-C14-F15 57°; S2 on C10 equatorial; C14 on C13 equatorial; S18 on C17 equatorial,20.5